Computed bonds broken and formed (gas phase, 298.15 K, bond dissociation enthalpies in kJ/mol, from a machine-learned potential, ±2 kJ/mol)

COS(=O)(=O)c1ccccc1 + [H][H] -> O=S(=O)(O)c1ccccc1 + C: ΔH -92 kJ/mol
  broken: O-C in COS(=O)(=O)c1ccccc1 363, H-H in [H][H] 435
  formed: O-H in O=S(=O)(O)c1ccccc1 452, C-H in C 438

COC(=O)CC(=O)SCS(C)(=O)=O + C -> CCS(C)(=O)=O + COC(=O)CC(=O)S: ΔH 13 kJ/mol
  broken: C-S in COC(=O)CC(=O)SCS(C)(=O)=O 334, C-H in C 438
  formed: C-C in CCS(C)(=O)=O 391, S-H in COC(=O)CC(=O)S 368

CC(=O)c1ccncc1S + O -> Oc1ccncc1S + CC=O: ΔH 39 kJ/mol
  broken: C-C in CC(=O)c1ccncc1S 401, O-H in O 496
  formed: C-O in Oc1ccncc1S 485, C-H in CC=O 373